Calculated enthalpies of isomers (gas phase, 298.15 K)

**C14H15N3O3 (±0.9 kcal/mol)**

isomer: enthalpy above the lowest of these (kcal/mol)
- CCOCC(=O)c1[nH]ncc1NC(=O)c1ccccc1: 0.0
- COC(=O)n1c(CC(=O)c2ccccc2)ccc1NN: 13.5
- CC(=O)[C@@]1(C#N)NCOC[C@@H]1CC(=O)c1ccncc1: 15.2
- COC(=O)[C@@H]1C[C@H]1Nc1ccnc2c(OC)cncc12: 18.0

**C17H24N4O2 (±0.3 kcal/mol)**

- CO[C@@H]1CNC[C@H]1CCc1ncc(NCCO)c2cnccc12: 0.0
- CO[C@@H]1CNC[C@@H]1CCc1ncc(NCCO)c2cnccc12: 1.8

**C11H20O (±0.2 kcal/mol)**

- C=C[C@@H]1CCCCC[C@H]1CCO: 0.0
- C=C[C@@H]1CCCCC[C@@H]1CCO: 2.0

**C10H22N4SSi (±0.3 kcal/mol)**

- C[Si](C)(C)[C@@H]1N[C@@H]2S[C@]3(CN)NCN[C@@H]3[C@@H]21: 0.0
- C[Si](C)(C)[C@@H]1N[C@@H]2S[C@@]3(CN)NCN[C@H]3[C@H]21: 18.2
- C[Si](C)(C)[C@@H]1N[C@@H]2S[C@@]3(CN)NCN[C@@H]3[C@H]21: 37.3
- C[Si](C)(C)[C@@H]1N[C@H]2S[C@@]3(CN)NCN[C@@H]3[C@H]12: 53.9

**C11H21N (±0.2 kcal/mol)**

- C=C[C@@H](CC)N/C=C/C(C)(C)C: 0.0
- C=C[C@@H](CC)N/C=C\C(C)(C)C: 1.9

**C5H8N2O4 (±0.2 kcal/mol)**

- NC(=O)N[C@@H](C(=O)O)[C@H]1CO1: 0.0
- NC(=O)N[C@@H](C(=O)O)[C@@H]1CO1: 0.4

**C8H10BN3O7 (±0.3 kcal/mol)**

- NC(=O)[C@@H]1CO[C@H](OC(=O)c2noc(B(O)O)n2)C1: 0.0
- NC(=O)[C@@H]1CO[C@@H](OC(=O)c2noc(B(O)O)n2)C1: 2.4

**C5H11NOS2 (±0.4 kcal/mol)**

- CSCNC(=O)CSC: 0.0
- CC(=O)CSSCCN: 6.7
- CSCN(C)C(=O)CS: 7.5
- CS[C@@H]1CN(S)CCO1: 31.7
- C/N=C(\C[S@@](C)=O)SC: 36.6
- CN(/C=C/[S@@](C)=O)CS: 44.2